Reaction enthalpies from bond strengths, computed (gas phase, 298.15 K, bond dissociation enthalpies in kJ/mol, ±1.8 kJ/mol)

NC1CN1 + hydrogen sulfide (S) -> NC1CN1S + hydrogen ([H][H])
Broken: N-H in NC1CN1 398.9, S-H in hydrogen sulfide (S) 380.5
Formed: N-S in NC1CN1S 249.7, H-H in hydrogen ([H][H]) 435.4
ΔH = 779.4 - 685.1 = 94.3 kJ/mol

O=C(O)C1CN1 + chlorine (ClCl) -> O=C(O)C1(Cl)CN1 + hydrogen chloride (Cl)
Broken: C-H in O=C(O)C1CN1 436.5, Cl-Cl in chlorine (ClCl) 242.0
Formed: C-Cl in O=C(O)C1(Cl)CN1 354.0, H-Cl in hydrogen chloride (Cl) 431.1
ΔH = 678.5 - 785.1 = -106.6 kJ/mol